Computed proton affinities (gas phase, 298.15 K, from a machine-learned potential, ±2 kJ/mol)

CP(C)c1ccc(-c2cccs2)cc1

ion formed                   atom  proton affinity (kJ/mol)
C[PH+](C)c1ccc(-c2cccs2)cc1  P     973

CP(C)c1ccc(C#N)cc1

ion formed              atom  proton affinity (kJ/mol)
C[PH+](C)c1ccc(C#N)cc1  P     929
CP(C)c1ccc(C#[NH+])cc1  N     829

CS(=O)(=O)c1ccc(-c2ccncc2)cc1

ion formed                         atom  proton affinity (kJ/mol)
CS(=O)(=O)c1ccc(-c2cc[nH+]cc2)cc1  N     933
CS(=O)(=[OH+])c1ccc(-c2ccncc2)cc1  O     824

CS(=O)(=O)c1ccc(C(=O)OO)cc1

ion formed                       atom  proton affinity (kJ/mol)
CS(=O)(=[OH+])c1ccc(C(=O)OO)cc1  O     801
CS(=O)(=O)c1ccc(C(=[OH+])OO)cc1  O     793

CS(=O)(=O)c1ccc(C(N)=O)cc1

ion formed                      atom  proton affinity (kJ/mol)
CS(=O)(=O)c1ccc(C(N)=[OH+])cc1  O     861
CS(=O)(=[OH+])c1ccc(C(N)=O)cc1  O     818

CS(=O)(=O)c1ccc(C=O)cc1

ion formed                   atom  proton affinity (kJ/mol)
CS(=O)(=[OH+])c1ccc(C=O)cc1  O     808
CS(=O)(=O)c1ccc(C=[OH+])cc1  O     803

CS(=O)(=O)c1ccc(CO)cc1

ion formed                   atom  proton affinity (kJ/mol)
CS(=O)(=[OH+])c1ccc(CO)cc1   O     838
CS(=O)(=O)c1ccc(C[OH2+])cc1  O     770

CS(=O)(=O)c1ccc(OS(=O)(=O)O)cc1

ion formed                            atom  proton affinity (kJ/mol)
CS(=O)(=[OH+])c1ccc(OS(=O)(=O)O)cc1   O     815
CS(=O)(=O)c1ccc(OS(=O)(O)=[OH+])cc1   O     736
CS(=O)(=O)c1ccc([OH+]S(=O)(=O)O)cc1   O     676
CS(=O)(=O)c1ccc(OS(=O)(=O)[OH2+])cc1  O     670

CS(=O)(=O)c1ccc(S(C)(=O)=O)cc1

ion formed                          atom  proton affinity (kJ/mol)
CS(=O)(=O)c1ccc(S(C)(=O)=[OH+])cc1  O     800

CS(=O)(=O)c1ccc(S)cc1

ion formed                  atom  proton affinity (kJ/mol)
CS(=O)(=[OH+])c1ccc(S)cc1   O     831
CS(=O)(=O)c1ccc([SH2+])cc1  S     756

CS(=O)(=O)c1ccc([SiH3])cc1

ion formed                      atom  proton affinity (kJ/mol)
CS(=O)(=[OH+])c1ccc([SiH3])cc1  O     826

CS(=O)c1ccc(C2CC2)cc1

ion formed                 atom  proton affinity (kJ/mol)
CS(=[OH+])c1ccc(C2CC2)cc1  O     919